## Proton affinities (calculated, isolated molecules, 298.15 K, ±1.9 kJ/mol)

### CCS(=O)(=O)NCCl

ion formed,atom,proton affinity (kJ/mol)
CCS(=O)(=[OH+])NCCl,O,789.9

### CCS(=O)(=O)NCF

ion formed,atom,proton affinity (kJ/mol)
CCS(=O)(=[OH+])NCF,O,791.4